Acidities of CS(=O)(=O)CC(=O)CF, calculated (gas phase, 298.15 K, machine-learned potential, ±2 kJ/mol)

ion formed: atom | deprotonation enthalpy (kJ/mol)
CS(=O)(=O)[CH-]C(=O)CF: C | 1402
CS(=O)(=O)CC(=O)[CH-]F: C | 1446
[CH2-]S(=O)(=O)CC(=O)CF: C | 1486